Binding of pairs of molecules, computed (gas phase, best geometry found, against the relaxed molecules far apart, machine-learned potential, ±0.4 kJ/mol)

pair,binding energy (kJ/mol),closest contact
[Cl-] (chloride) with Cc1ccccc1 (toluene),42,Cl···H 2.51 Å

16
[Cl-] and Cc1ccccc1, binding energy 42 kJ/mol
Cl 2.805 -2.121 -2.292
C -0.081 -2.071 -0.012
C -0.153 -0.573 0.103
C -1.115 0.044 0.908
C -1.184 1.429 1.010
C -0.283 2.222 0.303
C 0.678 1.615 -0.499
C 0.747 0.227 -0.603
H 0.023 -2.529 0.973
H 0.765 -2.365 -0.635
H -0.996 -2.464 -0.459
H -1.815 -0.570 1.462
H -1.936 1.889 1.638
H -0.331 3.300 0.381
H 1.382 2.223 -1.052
H 1.495 -0.257 -1.226